Conformers of CN(C)CS(=O)(=O)NCC(C)(C)C (computed, gas phase, atoms numbered as in the SMILES, hydrogens last, ±0.1 kcal/mol)

| conformer | shape | relative energy (kcal/mol) |
| --- | --- | --- |
| 1 | C1-N2-C4-S5 -87°; N2-C4-S5-O6 58°; C4-S5-N8-C9 -65°; S5-N8-C9-C10 -151°; N8-C9-C10-C11 -59° | 0.00 |
| 2 | C1-N2-C4-S5 149°; N2-C4-S5-O6 57°; C4-S5-N8-C9 -65°; S5-N8-C9-C10 -141°; N8-C9-C10-C11 63° | 0.02 |
| 3 | C1-N2-C4-S5 64°; N2-C4-S5-O6 -71°; C4-S5-N8-C9 -105°; S5-N8-C9-C10 -102°; N8-C9-C10-C11 -61° | 1.34 |
| 4 | C1-N2-C4-S5 72°; N2-C4-S5-O6 76°; C4-S5-N8-C9 95°; S5-N8-C9-C10 -144°; N8-C9-C10-C11 -59° | 1.41 |
| 5 | C1-N2-C4-S5 -61°; N2-C4-S5-O6 -170°; C4-S5-N8-C9 64°; S5-N8-C9-C10 143°; N8-C9-C10-C11 -63° | 1.42 |